Proton affinities, calculated (gas phase, 298.15 K, ±2 kJ/mol):

**CC(=O)Oc1ccc(C(C)(C)C)o1**

| ion formed | atom | proton affinity (kJ/mol) |
| --- | --- | --- |
| CC(=[OH+])Oc1ccc(C(C)(C)C)o1 | O | 833 |

**NC(=O)c1nc2ccc(F)cc2[nH]1**

| ion formed | atom | proton affinity (kJ/mol) |
| --- | --- | --- |
| NC(=O)c1[nH]c2cc(F)ccc2[nH+]1 | N | 901 |
| NC(=[OH+])c1nc2ccc(F)cc2[nH]1 | O | 858 |

**NCNC(=O)OCN**

| ion formed | atom | proton affinity (kJ/mol) |
| --- | --- | --- |
| NCOC(=O)NC[NH3+] | N | 930 |
| NCNC(=[OH+])OCN | O | 926 |
| NCNC(=O)OC[NH3+] | N | 911 |

**CC(=O)NC(=O)NCl**

| ion formed | atom | proton affinity (kJ/mol) |
| --- | --- | --- |
| CC(=[OH+])NC(=O)NCl | O | 859 |